# Calculated isomers (isolated molecules, 298.15 K)

## C15H19N5O2S2 (±1.4 kJ/mol)

isomer: ΔH relative to the lowest isomer listed (kJ/mol)
- C/C(=N\O)[C@@]1(N(C)c2nncs2)C[C@H](O)[C@@H](Cc2ccccn2)S1: 0.0
- C/C(=N\O)[C@@]1(N(C)c2nncs2)C[C@@H](O)[C@H](Cc2ccccn2)S1: 2.0
- C/C(=N/O)[C@@]1(N(C)c2nncs2)C[C@@H](O)[C@@H](Cc2ccccn2)S1: 9.7
- C/C(=N/O)[C@@]1(N(C)c2nncs2)C[C@@H](O)[C@H](Cc2ccccn2)S1: 22.5

## C11H19N3O2S (±1.1 kJ/mol)

- C=CNCS[C@@H]1CO[C@H]([C@@H](C)OCC)N1C#N: 0.0
- C=CNCS[C@@H]1CO[C@H]([C@H](C)OCC)N1C#N: 2.1
- C=CNCS[C@@H]1CO[C@@H]([C@H](C)OCC)N1C#N: 6.4
- C=CNCS[C@@H]1CO[C@@H]([C@@H](C)OCC)N1C#N: 8.4

## C6H10F2S (±1.7 kJ/mol)

- FC(F)C1CCSCC1: 0.0
- C=C(C)CSCC(F)F: 70.8
- CC(C)CC(=S)C(F)F: 76.7
- CS[C@@H]1CC[C@H]1C(F)F: 95.1
- FC(F)CSCC1CC1: 114.3

## C10H10O3 (±1 kJ/mol)

- CC(=O)/C=C(\O)Oc1ccccc1: 0.0
- CC(=O)/C=C(/O)Oc1ccccc1: 61.0

## C6H9NO2 (±0.8 kJ/mol)

- C=C/C=N/CC(=O)OC: 0.0
- C=C/C=N\CC(=O)OC: 11.4

## C14H24O3 (±1.1 kJ/mol)

- COC(=O)[C@@H]1CCO[C@H]1CCC1CCCCC1: 0.0
- COC(=O)[C@@H]1CCO[C@@H]1CCC1CCCCC1: 4.8